**Enthalpies of isomers, computed (isolated molecules, 298.15 K)**

C10H13BrN2O (±0.01 eV)

| isomer | ΔH relative to the lowest isomer listed (eV) |
| --- | --- |
| Cc1nncc2c1[C@H](CO)[C@H](C)[C@H]2Br | 0.000 |
| Cc1nncc2c1[C@H](CO)[C@@H](C)[C@H]2Br | 0.014 |
| Cc1nncc2c1[C@H](CO)[C@@H](C)[C@@H]2Br | 0.019 |
| Cc1nncc2c1[C@H](CO)[C@H](C)[C@@H]2Br | 0.062 |

C10H12BN7O3S (±0.014 eV)

| isomer | ΔH relative to the lowest isomer listed (eV) |
| --- | --- |
| CN(C)c1cnsc1/N=C/N(B(O)O)C(=O)c1ncncn1 | 0.000 |
| CN(C)c1cnsc1/N=C\N(B(O)O)C(=O)c1ncncn1 | 0.066 |

C8H13N3 (±0.009 eV)

| isomer | ΔH relative to the lowest isomer listed (eV) |
| --- | --- |
| CC(C)(C)/C=C/n1nccn1 | 0.000 |
| CC(C)(C)/C=C\n1nccn1 | 0.236 |

C10H13NO (±0.02 eV)

| isomer | ΔH relative to the lowest isomer listed (eV) |
| --- | --- |
| Cc1ccc(CN(C)C=O)cc1 | 0.000 |
| c1cnc2c(c1)CCOCCC2 | 0.600 |
| C=C(C)[C@H]1CC[C@H](CC#N)C1=O | 0.812 |
| C=Cc1ccnc(C)c1OCC | 1.082 |
| N[C@H](Cc1ccccc1)[C@@H]1CO1 | 1.368 |
| CC(C)c1ccccc1/C=N/O | 1.634 |
| C=CO[C@H](C#N)/C=C/C1CCC1 | 2.990 |
| C#CCCC(=O)N(C)CCC#C | 3.505 |

C14H20N6O2S (±0.014 eV)

| isomer | ΔH relative to the lowest isomer listed (eV) |
| --- | --- |
| CCC(C)(C)[C@]1([C@H](C)c2nnns2)C[C@H](O)Oc2cnnnc21 | 0.000 |
| CCC(C)(C)[C@]1([C@H](C)c2nnns2)C[C@@H](O)Oc2cnnnc21 | 0.019 |
| CCC(C)(C)[C@]1([C@@H](C)c2nnns2)C[C@H](O)Oc2cnnnc21 | 0.033 |
| CCC(C)(C)[C@]1([C@@H](C)c2nnns2)C[C@@H](O)Oc2cnnnc21 | 0.051 |

C9H12ClNO3S (±0.011 eV)

| isomer | ΔH relative to the lowest isomer listed (eV) |
| --- | --- |
| O=C[C@H]1C[C@]2([N+](=O)[O-])[C@@H](Cl)CCC[C@]12S | 0.000 |
| O=C[C@H]1C[C@]2([N+](=O)[O-])[C@H](Cl)CCC[C@]12S | 0.043 |
| O=C[C@H]1C[C@@]2([N+](=O)[O-])[C@H](Cl)CCC[C@]12S | 0.710 |
| O=C[C@H]1C[C@]2([N+](=O)[O-])[C@@H](Cl)CCC[C@@]12S | 0.786 |

C4H7F3Si (±0.008 eV)

| isomer | ΔH relative to the lowest isomer listed (eV) |
| --- | --- |
| FC(F)(F)/C=C/C[SiH3] | 0.000 |
| FC(F)(F)/C=C\C[SiH3] | 0.071 |

C14H16N2O (±0.012 eV)

| isomer | ΔH relative to the lowest isomer listed (eV) |
| --- | --- |
| C=C[C@H](CCO)N/C=C/c1ccc(C#N)cc1 | 0.000 |
| C=C[C@H](CCO)N/C=C\c1ccc(C#N)cc1 | 0.113 |